**Geometry (computed, isolated molecules, Å, at the energy minimum)**

C=C[C@H](O)/C=C\C(=O)c1ccncc1, C11H11NO2:

25
C=C[C@H](O)/C=C\C(=O)c1ccncc1
C 0.341 -0.240 -0.634
C 1.370 1.812 -1.711
H 2.194 3.457 -2.822
H -2.771 -1.397 4.974
H 0.386 -1.056 -3.186
H -2.086 0.394 3.476
H -0.754 -2.329 0.779
C 0.853 0.525 -1.812
H -1.884 -0.488 1.102
C 0.792 -0.062 -3.074
C 0.075 -0.098 1.835
H 0.489 0.234 2.780
H 1.682 0.747 0.791
C -1.908 -0.644 3.215
C -1.230 -0.866 1.897
H -2.113 -2.654 3.777
C 1.259 0.656 -4.165
H 1.425 2.327 -0.762
O -1.000 -2.247 1.709
C 1.798 2.451 -2.870
H 1.234 0.222 -5.155
C 0.760 0.188 0.717
C -2.284 -1.620 4.036
O -0.387 -1.206 -0.816
N 1.758 1.894 -4.081

Rotational constants (GHz): 2.489, 0.283, 0.262

O=C([C@H]1C[C@H]2NCO[C@@H]2C1)n1cncn1, C9H12N4O2:

27
O=C([C@H]1C[C@H]2NCO[C@@H]2C1)n1cncn1
C 2.335 0.811 -3.085
N 2.176 1.935 -1.174
H -0.068 1.787 -0.160
C -0.390 -1.106 1.201
H -1.943 -0.434 -0.934
C -1.696 0.293 -0.160
H 2.053 0.112 -3.852
H -2.362 1.146 -0.257
C -1.687 -0.343 1.211
C 0.612 -0.035 0.842
O -0.391 -1.775 2.440
H -2.804 -2.017 1.014
H 0.788 0.638 1.679
H -1.594 0.441 1.970
N -2.628 -1.323 1.733
H 1.574 -0.401 0.489
H -0.424 -1.838 0.379
C 3.245 2.248 -1.868
H -2.041 -2.982 2.901
H 3.951 2.979 -1.517
C 0.367 0.348 -1.634
O -0.087 -0.453 -2.408
C -0.199 0.716 -0.291
N 3.391 1.582 -3.057
N 1.583 0.999 -1.968
C -1.806 -1.927 2.781
H -1.955 -1.400 3.721

Rotational constants (GHz): 1.829, 0.306, 0.289

O=C([C@@H]1C[C@H]2NCO[C@H]2C1)n1cncn1, C9H12N4O2:

27
O=C([C@@H]1C[C@H]2NCO[C@H]2C1)n1cncn1
H 2.560 -0.677 -1.459
H -0.961 0.774 4.521
H -1.563 -0.223 -2.098
C 1.581 -0.853 -1.016
C 0.463 -1.007 -2.098
C 1.132 0.305 -0.127
C -0.559 0.082 -1.810
H 0.483 -3.888 -0.715
H 1.011 -2.053 0.525
H 1.436 0.181 0.910
H 1.641 -3.374 -1.975
O -1.305 2.550 -0.544
N 1.588 -2.139 -0.303
H 1.548 1.243 -0.499
H -1.921 3.721 1.751
C -0.399 0.328 -0.314
H -0.840 -0.486 0.262
C 0.926 -3.035 -1.219
H -0.307 0.993 -2.354
N -1.595 2.579 3.533
C -1.105 1.302 3.595
H 0.854 -0.971 -3.117
N -0.818 0.751 2.438
C -0.991 1.621 0.153
C -1.605 2.820 2.246
O -0.109 -2.286 -1.846
N -1.145 1.742 1.560

Rotational constants (GHz): 1.420, 0.356, 0.312

CC[C@H]1C[C@H](O)C(=O)O1, C6H10O3:

19
CC[C@H]1C[C@H](O)C(=O)O1
H 1.842 -2.416 -0.999
H -0.844 -0.942 -1.119
C -1.003 1.399 0.608
C -0.605 0.391 1.673
C 0.249 -0.962 -1.142
H -1.730 2.449 2.034
C 0.783 0.020 -0.119
H -1.854 0.978 0.061
O -1.076 0.313 2.772
O -1.337 2.637 1.174
H 0.477 -2.740 0.067
H 0.036 1.702 -1.301
C 0.756 -2.379 -0.920
H 0.926 2.169 0.159
H 0.550 -0.603 -2.129
O 0.380 -0.398 1.216
H 0.342 -3.059 -1.662
H 1.871 -0.003 -0.111
C 0.235 1.442 -0.264

Rotational constants (GHz): 3.088, 1.160, 0.935